Calculated vibrations (gas phase, harmonic):

CN[C@H]1CCNC[C@H](F)[C@@H]1[P@](C)[C@@H](C)C(=O)Nc1ccno1, C14H24FN4O2P:

Harmonic vibrations (cm^-1): 20, 28, 32, 55, 70, 85, 91, 101, 106, 130, 137, 158, 179, 190, 198, 227, 233, 246, 248, 271, 291, 306, 310, 335, 360, 380, 396, 421, 429, 449, 492, 495, 517, 540, 569, 619, 630, 696, 700, 709, 751, 766, 785, 790, 794, 800, 860, 891, 894, 903, 909, 912, 913, 927, 940, 956, 1010, 1011, 1024, 1026, 1044, 1047, 1066, 1087, 1093, 1110, 1127, 1145, 1162, 1171, 1186, 1197, 1202, 1212, 1213, 1227, 1244, 1268, 1272, 1310, 1322, 1325, 1342, 1346, 1353, 1372, 1383, 1393, 1398, 1402, 1421, 1433, 1461, 1467, 1480, 1485, 1486, 1494, 1499, 1504, 1506, 1507, 1511, 1515, 1524, 1577, 1652, 1758, 2950, 2978, 2986, 3015, 3028, 3030, 3041, 3048, 3051, 3067, 3079, 3082, 3082, 3098, 3106, 3122, 3128, 3138, 3151, 3249, 3322, 3500, 3568, 3577
Zero-point energy: 243.0 kcal/mol
Entropy at 298.15 K (vibrations below 60 cm^-1 counted as 60): 664.2 J/(mol K)
Rotational constants (GHz): 0.515, 0.126, 0.118

CN[C@H]1CCNC[C@@H](F)[C@H]1[P@](C)[C@@H](C)C(=O)Nc1ccno1, C14H24FN4O2P:

Harmonic vibrations (cm^-1): 12, 30, 49, 58, 66, 98, 105, 115, 140, 142, 156, 161, 173, 195, 215, 217, 237, 252, 262, 268, 278, 288, 293, 310, 331, 363, 370, 398, 410, 428, 459, 492, 515, 598, 629, 635, 686, 695, 698, 725, 741, 752, 772, 796, 804, 817, 833, 864, 884, 890, 897, 912, 915, 926, 944, 957, 976, 992, 1021, 1028, 1045, 1056, 1066, 1084, 1094, 1096, 1104, 1134, 1154, 1169, 1172, 1193, 1211, 1224, 1225, 1234, 1250, 1270, 1286, 1309, 1323, 1342, 1355, 1357, 1370, 1375, 1382, 1383, 1398, 1402, 1417, 1423, 1457, 1476, 1478, 1485, 1486, 1490, 1497, 1500, 1501, 1505, 1512, 1524, 1532, 1571, 1654, 1748, 2994, 3021, 3023, 3023, 3026, 3029, 3036, 3050, 3052, 3056, 3068, 3076, 3080, 3087, 3103, 3114, 3123, 3128, 3169, 3252, 3321, 3522, 3533, 3640
Zero-point energy: 243.2 kcal/mol
Entropy at 298.15 K (vibrations below 60 cm^-1 counted as 60): 658.5 J/(mol K)
Rotational constants (GHz): 0.388, 0.167, 0.150

CNC1CCNCC1, C6H14N2:

Harmonic vibrations (cm^-1): 87, 136, 229, 241, 257, 358, 373, 446, 476, 476, 567, 791, 800, 830, 850, 906, 932, 983, 1003, 1067, 1072, 1104, 1130, 1163, 1170, 1172, 1190, 1204, 1258, 1281, 1310, 1338, 1346, 1357, 1392, 1411, 1430, 1460, 1477, 1487, 1493, 1496, 1504, 1510, 1515, 1528, 2896, 2930, 2932, 2963, 3031, 3045, 3082, 3084, 3085, 3089, 3098, 3127, 3516, 3538
Zero-point energy: 128.7 kcal/mol
Entropy at 298.15 K (vibrations below 60 cm^-1 counted as 60): 365.7 J/(mol K)
Rotational constants (GHz): 4.128, 1.359, 1.101